Calculated conformers (gas phase, atoms numbered as in the SMILES, hydrogens last, ±0.1 kcal/mol):

CN(C)[C@H]1CC[C@@H](S)C1=O:

| conformer | shape | relative energy (kcal/mol) |
| --- | --- | --- |
| 1 | C1-N2-C4-C5 158°; C6-C7-S8-H23 163° | 0.00 |
| 2 | C1-N2-C4-C5 -61°; C6-C7-S8-H23 164° | 1.05 |
| 3 | C1-N2-C4-C5 49°; C6-C7-S8-H23 161° | 1.06 |
| 4 | C1-N2-C4-C5 -65°; C6-C7-S8-H23 147° | 1.76 |
| 5 | C1-N2-C4-C5 -74°; C6-C7-S8-H23 -50° | 2.13 |

CN(C)c1onnc1N(c1nnon1)[C@](N)(S)P(C)C:

| conformer | shape | relative energy (kcal/mol) |
| --- | --- | --- |
| 1 | C1-N2-C4-O5 12°; N7-C8-N9-C10 -78°; C8-N9-C10-N11 -44°; C8-N9-C15-N16 -89°; N9-C15-N16-H27 -59°; hydrogen bond N16-H···N14 2.27 Å | 0.00 |
| 2 | C1-N2-C4-O5 -166°; N7-C8-N9-C10 105°; C8-N9-C10-N11 -13°; C8-N9-C15-N16 1°; N9-C15-N16-H27 60° | 0.35 |
| 3 | C1-N2-C4-O5 161°; N7-C8-N9-C10 -84°; C8-N9-C10-N11 178°; C8-N9-C15-N16 -105°; N9-C15-N16-H27 -170° | 1.82 |
| 4 | C1-N2-C4-O5 149°; N7-C8-N9-C10 -85°; C8-N9-C10-N11 -4°; C8-N9-C15-N16 138°; N9-C15-N16-H27 56°; hydrogen bond N16-H···N14 2.14 Å | 3.43 |

CN[C@]1(N)C[C@H]1NC(=O)[C@@]1(CCO)CC[C@@H]1C(F)F:

| conformer | shape | relative energy (kcal/mol) |
| --- | --- | --- |
| 1 | C1-N2-C3-N4 62°; N2-C3-N4-H24 61°; C5-C6-N7-C8 171°; C6-N7-C8-O9 18°; N7-C8-C10-C11 83°; hydrogen bond N4-H···O13 2.22 Å; hydrogen bond O13-H···O9 2.02 Å | 0.00 |
| 2 | C1-N2-C3-N4 62°; N2-C3-N4-H24 -78°; C5-C6-N7-C8 -88°; C6-N7-C8-O9 -12°; N7-C8-C10-C11 -127° | 1.76 |
| 3 | C1-N2-C3-N4 -78°; N2-C3-N4-H24 -60°; C5-C6-N7-C8 -69°; C6-N7-C8-O9 -11°; N7-C8-C10-C11 -90°; hydrogen bond N7-H···O13 2.17 Å; hydrogen bond O13-H···N4 2.09 Å | 3.09 |
| 4 | C1-N2-C3-N4 61°; N2-C3-N4-H24 -65°; C5-C6-N7-C8 -164°; C6-N7-C8-O9 8°; N7-C8-C10-C11 76° | 3.32 |
| 5 | C1-N2-C3-N4 -78°; N2-C3-N4-H24 51°; C5-C6-N7-C8 -90°; C6-N7-C8-O9 -13°; N7-C8-C10-C11 -139° | 4.48 |

CN[C@]1(N)C[C@@H]1NC(=O)[C@]1(CCO)CC[C@H]1C(F)F:

| conformer | shape | relative energy (kcal/mol) |
| --- | --- | --- |
| 1 | C1-N2-C3-N4 142°; N2-C3-N4-H24 66°; C5-C6-N7-C8 -154°; C6-N7-C8-O9 -5°; N7-C8-C10-C11 -91°; hydrogen bond N2-H···O13 2.21 Å; hydrogen bond O13-H···O9 1.91 Å | 0.00 |
| 2 | C1-N2-C3-N4 68°; N2-C3-N4-H24 -141°; C5-C6-N7-C8 90°; C6-N7-C8-O9 11°; N7-C8-C10-C11 83°; hydrogen bond O13-H···O9 2.12 Å | 3.39 |
| 3 | C1-N2-C3-N4 81°; N2-C3-N4-H24 -69°; C5-C6-N7-C8 -154°; C6-N7-C8-O9 8°; N7-C8-C10-C11 -84°; hydrogen bond N2-H···O13 2.23 Å; hydrogen bond O13-H···O9 2.17 Å | 3.51 |
| 4 | C1-N2-C3-N4 -51°; N2-C3-N4-H24 -127°; C5-C6-N7-C8 91°; C6-N7-C8-O9 14°; N7-C8-C10-C11 80°; hydrogen bond O13-H···O9 2.16 Å | 4.24 |
| 5 | C1-N2-C3-N4 67°; N2-C3-N4-H24 -62°; C5-C6-N7-C8 113°; C6-N7-C8-O9 5°; N7-C8-C10-C11 72° | 5.29 |